Electron affinities of radicals, computed (gas phase, 298.15 K, from a machine-learned potential, ±0.5 kcal/mol):

radical: anion; electron affinity (kcal/mol)
[NH]Cc1cc[nH]n1: [NH-]Cc1cc[nH]n1; 18.7
C#C[CH]C(=O)OCC#C: C#C[CH-]C(=O)OCC#C; 51.4
O=[N+]([O-])C[N]c1cccc(C(F)(F)F)c1: O=[N+]([O-])C[N-]c1cccc(C(F)(F)F)c1; 66.7
NCC1=N[N]C=C1: NCc1cc[n-]n1; 68.4
[C]#CCC(=O)OCC#C: [C-]#CCC(=O)OCC#C; 75.7
O=C(O)c1cccc2c1[N]C(C1CC1)=C2: O=C(O)c1cccc2cc(C3CC3)[n-]c12; 77.7
[C]#CCOC(=O)CC#C: [C-]#CCOC(=O)CC#C; 79.4
[O]C(=O)c1cccc2cc(C3CC3)[nH]c12: O=C([O-])c1cccc2cc(C3CC3)[nH]c12; 89.3